# Reaction thermochemistry, calculated (gas phase, 298.15 K, from a machine-learned potential, ±0.02 eV)

reaction                          ΔH (eV)  ΔG (eV)  log10 K
C#CCC(=O)F + [H][H] → C=CCC(=O)F  -1.862   -1.484   25.1
C#CCC(=O)F + C → C#CC + CC(=O)F   -0.102   -0.153   2.6